# Reaction enthalpies from bond strengths (calculated, gas phase, 298.15 K, bond dissociation enthalpies in kJ/mol, from a machine-learned potential, ±2 kJ/mol)

O=C(CNNc1ccn[nH]1)c1nc2ccncc2[nH]1 + ClCl → Cl + O=C(CNNc1[nH]ncc1Cl)c1nc2ccncc2[nH]1; broken H-C in O=C(CNNc1ccn[nH]1)c1nc2ccncc2[nH]1 505.8, Cl-Cl in ClCl 242.0; formed H-Cl in Cl 431.1, C-Cl in O=C(CNNc1[nH]ncc1Cl)c1nc2ccncc2[nH]1 428.3; ΔH 747.8 - 859.4 = -111.6 kJ/mol

CCCC=Cc1cccc(CN)c1 + N → CN + CCC=Cc1cccc(CN)c1; broken C-C in CCCC=Cc1cccc(CN)c1 375.2, N-H in N 448.6; formed C-N in CN 352.4, C-H in CCC=Cc1cccc(CN)c1 424.9; ΔH 823.8 - 777.3 = 46.5 kJ/mol

CSC(C)CS(C)(=O)=O + O → CO + CSCCS(C)(=O)=O; broken C-C in CSC(C)CS(C)(=O)=O 333.9, O-H in O 496.4; formed C-O in CO 384.1, C-H in CSCCS(C)(=O)=O 377.4; ΔH 830.3 - 761.5 = 68.8 kJ/mol